Bond lengths and angles, calculated (isolated molecules, atoms numbered as in the SMILES, hydrogens last)

CN(C)CC(=O)OCS:

bond	length (Å)
C1-N2	1.455
N2-C3	1.452
N2-C4	1.441
C4-C5	1.510
C5=O6	1.201
C5-O7	1.351
O7-C8	1.428
C8-S9	1.799

angle	value (degrees)
C1-N2-C3	110.0
C1-N2-C4	111.4
C3-N2-C4	109.8
N2-C4-C5	113.6
C4-C5-O6	127.2
C4-C5-O7	109.3
O6-C5-O7	123.4
C5-O7-C8	114.8
O7-C8-S9	114.0

CN(C)COC(=O)CC(C)(C)C:

bond	length (Å)
C1-N2	1.452
N2-C3	1.452
N2-C4	1.412
C4-O5	1.469
O5-C6	1.346
C6=O7	1.207
C6-C8	1.506
C8-C9	1.542
C9-C10	1.527
C9-C11	1.527
C9-C12	1.527

angle	value (degrees)
C1-N2-C3	112.3
C1-N2-C4	113.8
C3-N2-C4	114.8
N2-C4-O5	114.3
C4-O5-C6	116.8
O5-C6-O7	124.0
O5-C6-C8	111.7
O7-C6-C8	124.4
C6-C8-C9	114.1
C8-C9-C10	110.7
C8-C9-C11	107.2
C8-C9-C12	110.7
C10-C9-C11	109.2
C10-C9-C12	109.8

CN(C)COC(=O)CCCl:

bond	length (Å)
C1-N2	1.453
N2-C3	1.453
N2-C4	1.407
C4-O5	1.473
O5-C6	1.334
C6=O7	1.208
C6-C8	1.508
C8-C9	1.512
C9-Cl10	1.785

angle	value (degrees)
C1-N2-C3	112.1
C1-N2-C4	113.8
C3-N2-C4	113.7
N2-C4-O5	110.3
C4-O5-C6	114.9
O5-C6-O7	124.0
O5-C6-C8	111.6
O7-C6-C8	124.5
C6-C8-C9	110.9
C8-C9-Cl10	110.0